Computed isomers (gas phase, 298.15 K):

C10H12O3S (±0.03 eV):

isomer: ΔH relative to the lowest isomer listed (eV)
COCOC(=O)c1cccc(SC)c1: 0.000
CC(=O)Cc1ccc(S(C)(=O)=O)cc1: 0.052
COC(=O)c1cccc(OCSC)c1: 0.023
C=CCOc1cccc(S(C)(=O)=O)c1: 1.143
OCCC(=S)OCOc1ccccc1: 0.702
C=CO[C@H](/C=C/c1ccco1)[S@](C)=O: 2.681

C12H7NO2 (±0.03 eV):

N#Cc1ccc(-c2cc(=O)cco2)cc1: 1.547
CC#CC(=O)C(=O)c1ccc(C#N)cc1: 3.012
N#Cc1ccc2cccc(C(=O)O)c2c1: 0.000
C#Cc1ccc2cccc([N+](=O)[O-])c2c1: 4.810

C8H10N2O2 (±0.01 eV):

CC(=O)N[C@H]1N[C@H]1c1ccco1: 0.077
CC(=O)N[C@H]1N[C@@H]1c1ccco1: 0.000

C9H9NO2 (±0.01 eV):

C/C=C/c1cccc([N+](=O)[O-])c1: 0.000
C/C=C\c1cccc([N+](=O)[O-])c1: 0.086

C11H10O (±0.01 eV):

C#C/C=C(/c1ccco1)C1CC1: 0.000
C#C/C=C(\c1ccco1)C1CC1: 0.044

C5H10FNS (±0.016 eV):

CS[C@H]1CCN(F)C1: 2.236
C[C@H]1CNCS[C@H]1F: 0.322
N[C@H]1CCSC[C@@H]1F: 0.000
CSN1CC[C@H](F)C1: 0.852
CS[C@]1(F)CCCN1: 0.224
FC[C@H]1CCNCS1: 0.572

C10H16 (±0.02 eV):

C#C[C@H]1CCC[C@H]1C(C)C: 0.298
C#C[C@H]1CC[C@H](C)C[C@@H]1C: 0.000
C=C[C@H]1CCC[C@@H]1C1CC1: 0.181
C#C[C@H]1CCCC[C@H]1CC: 0.122

C10H12N8O (±0.04 eV):

O=C(Nc1nn[nH]n1)Nc1cnnc2c1CCCC2: 0.000
CCO[C@H](Cn1ncnn1)c1cnnc2cn[nH]c12: 2.072
CNC(=O)[C@H](NCc1cncnn1)c1cnncn1: 1.301
CCc1nnc(/C=N/O)c(/C=N/c2ncn[nH]2)c1N: 1.582